# Bond dissociation enthalpies (calculated, isolated molecules, 298.15 K, from a machine-learned potential, ±0.6 kcal/mol)

## Clc1cccc(CCCc2ccccc2)c1

bond: radicals formed, bond dissociation enthalpy (kcal/mol)
C-H: Clc1[c]ccc(CCCc2ccccc2)c1 + [H] (hydrogen atom), 114.7
C-H: Clc1[c]c(CCCc2ccccc2)ccc1 + [H] (hydrogen atom), 114.1
C-H: Clc1cc[c]c(CCCc2ccccc2)c1 + [H] (hydrogen atom), 113.0
C-H: Clc1cccc(CCCc2cc[c]cc2)c1 + [H] (hydrogen atom), 112.9
C-H: Clc1c[c]cc(CCCc2ccccc2)c1 + [H] (hydrogen atom), 112.6
C-H: Clc1cccc(CCCc2c[c]ccc2)c1 + [H] (hydrogen atom), 112.4
C-H: Clc1cccc(CCCc2[c]cccc2)c1 + [H] (hydrogen atom), 112.1
C-C: Clc1c[c]ccc1 + [CH2]CCc1ccccc1, 104.2
C-C: [CH2]CCc1cccc(Cl)c1 + [c]1ccccc1 (phenyl radical), 103.8
C-H: Clc1cccc(C[CH]Cc2ccccc2)c1 + [H] (hydrogen atom), 99.4
C-Cl: [Cl] (chlorine atom) + [c]1cccc(CCCc2ccccc2)c1, 97.2
C-H: Clc1cccc([CH]CCc2ccccc2)c1 + [H] (hydrogen atom), 89.1
C-H: Clc1cccc(CC[CH]c2ccccc2)c1 + [H] (hydrogen atom), 87.7
C-C: [CH2]c1cccc(Cl)c1 + [CH2]Cc1ccccc1, 79.0
C-C: [CH2]Cc1cccc(Cl)c1 + [CH2]c1ccccc1 (benzyl radical), 78.8

## FC(F)(F)CCc1cccc(-c2ccccc2)c1

C-F: [F] (fluorine atom) + F[C](F)CCc1cccc(-c2ccccc2)c1, 127.8
C-C: FC(F)(F)CCc1c[c]ccc1 + [c]1ccccc1 (phenyl radical), 118.1
C-H: FC(F)(F)CCc1cccc(-c2cc[c]cc2)c1 + [H] (hydrogen atom), 113.0
C-H: FC(F)(F)CCc1[c]ccc(-c2ccccc2)c1 + [H] (hydrogen atom), 113.0
C-H: FC(F)(F)CCc1cc[c]c(-c2ccccc2)c1 + [H] (hydrogen atom), 112.9
C-H: FC(F)(F)CCc1c[c]cc(-c2ccccc2)c1 + [H] (hydrogen atom), 112.7
C-H: FC(F)(F)CCc1cccc(-c2c[c]ccc2)c1 + [H] (hydrogen atom), 112.7
C-H: FC(F)(F)CCc1cccc(-c2[c]cccc2)c1 + [H] (hydrogen atom), 112.5
C-H: FC(F)(F)CCc1[c]c(-c2ccccc2)ccc1 + [H] (hydrogen atom), 112.5
C-C: [CH2]CC(F)(F)F + [c]1cccc(-c2ccccc2)c1, 103.6
C-H: FC(F)(F)[CH]Cc1cccc(-c2ccccc2)c1 + [H] (hydrogen atom), 102.7
C-C: F[C](F)F + [CH2]Cc1cccc(-c2ccccc2)c1, 102.0
C-H: FC(F)(F)C[CH]c1cccc(-c2ccccc2)c1 + [H] (hydrogen atom), 89.1
C-C: [CH2]C(F)(F)F + [CH2]c1cccc(-c2ccccc2)c1, 81.1

## FC(F)(F)CCc1cccc(Br)c1

C-F: [F] (fluorine atom) + F[C](F)CCc1cccc(Br)c1, 127.6
C-H: FC(F)(F)CCc1cc[c]c(Br)c1 + [H] (hydrogen atom), 114.4
C-H: FC(F)(F)CCc1[c]c(Br)ccc1 + [H] (hydrogen atom), 114.0
C-H: FC(F)(F)CCc1[c]ccc(Br)c1 + [H] (hydrogen atom), 113.4
C-H: FC(F)(F)CCc1c[c]cc(Br)c1 + [H] (hydrogen atom), 112.9
C-C: [CH2]CC(F)(F)F + Brc1c[c]ccc1, 103.5
C-H: FC(F)(F)[CH]Cc1cccc(Br)c1 + [H] (hydrogen atom), 102.6
C-C: F[C](F)F + [CH2]Cc1cccc(Br)c1, 101.7
C-H: FC(F)(F)C[CH]c1cccc(Br)c1 + [H] (hydrogen atom), 89.3
C-Br: FC(F)(F)CCc1c[c]ccc1 + [Br] (bromine atom), 82.1
C-C: [CH2]C(F)(F)F + [CH2]c1cccc(Br)c1, 80.8

## FC(F)(F)CCc1cccc(C2CC2)c1

C-F: [F] (fluorine atom) + F[C](F)CCc1cccc(C2CC2)c1, 127.6
C-H: FC(F)(F)CCc1[c]ccc(C2CC2)c1 + [H] (hydrogen atom), 113.2
C-C: FC(F)(F)CCc1c[c]ccc1 + [CH]1CC1, 112.7
C-H: FC(F)(F)CCc1c[c]cc(C2CC2)c1 + [H] (hydrogen atom), 112.5
C-H: FC(F)(F)CCc1cc[c]c(C2CC2)c1 + [H] (hydrogen atom), 112.4
C-H: FC(F)(F)CCc1[c]c(C2CC2)ccc1 + [H] (hydrogen atom), 112.1
C-H: FC(F)(F)CCc1cccc(C2[CH]C2)c1 + [H] (hydrogen atom), 108.2
C-C: [CH2]CC(F)(F)F + [c]1cccc(C2CC2)c1, 103.5
C-H: FC(F)(F)[CH]Cc1cccc(C2CC2)c1 + [H] (hydrogen atom), 102.4
C-C: F[C](F)F + [CH2]Cc1cccc(C2CC2)c1, 102.1
C-H: FC(F)(F)CCc1cccc([C]2CC2)c1 + [H] (hydrogen atom), 97.7
C-H: FC(F)(F)C[CH]c1cccc(C2CC2)c1 + [H] (hydrogen atom), 89.0
C-C: [CH2]C(F)(F)F + [CH2]c1cccc(C2CC2)c1, 81.1